Enthalpies of homolysis of CC(CCCN)[N+](=O)[O-], computed (isolated molecules, 298.15 K, ±0.5 kcal/mol):

| bond | radicals formed | enthalpy of homolysis (kcal/mol) |
| --- | --- | --- |
| C-H | [CH2]C(CCCN)[N+](=O)[O-] + hydrogen atom ([H]) | 102.8 |
| N-H | CC(CCC[NH])[N+](=O)[O-] + hydrogen atom ([H]) | 100.4 |
| C-H | CC([CH]CCN)[N+](=O)[O-] + hydrogen atom ([H]) | 99.3 |
| C-H | CC(C[CH]CN)[N+](=O)[O-] + hydrogen atom ([H]) | 98.8 |
| C-H | C[C](CCCN)[N+](=O)[O-] + hydrogen atom ([H]) | 93.5 |
| C-H | CC(CC[CH]N)[N+](=O)[O-] + hydrogen atom ([H]) | 92.2 |
| C-C | [CH2]C(C)[N+](=O)[O-] + [CH2]CN | 91.9 |
| C-C | C[CH][N+](=O)[O-] + [CH2]CCN | 87.7 |
| C-C | methyl radical ([CH3]) + NCCC[CH][N+](=O)[O-] | 87.4 |
| C-N | [CH2]CCC(C)[N+](=O)[O-] + amino radical ([NH2]) | 86.2 |
| C-C | [CH2]CC(C)[N+](=O)[O-] + [CH2]N | 83.0 |
| C-N | C[CH]CCCN + O=[N+][O-] | 63.9 |